## Vibrations (calculated, gas phase, harmonic)

### C#C/C(O)=C/C(=O)COC(F)(F)F, C7H5F3O3

Harmonic vibrations (cm^-1): 15, 42, 69, 110, 119, 136, 151, 208, 272, 313, 389, 434, 438, 476, 561, 588, 613, 629, 654, 671, 676, 705, 714, 817, 904, 923, 926, 957, 1024, 1117, 1175, 1201, 1248, 1274, 1292, 1319, 1400, 1413, 1464, 1494, 1637, 1674, 2178, 3069, 3128, 3222, 3264, 3459
Zero-point energy: 302 kJ/mol
Entropy at 298.15 K (vibrations below 60 cm^-1 counted as 60): 467.3 J/(mol K)
Rotational constants (GHz): 1.530, 0.347, 0.298

### C#C/C(O)=C/C(=O)Cc1cccs1, C10H8O2S

Harmonic vibrations (cm^-1): 15, 35, 49, 117, 126, 131, 232, 269, 286, 316, 392, 427, 485, 538, 576, 581, 624, 660, 665, 674, 700, 712, 741, 770, 813, 843, 870, 914, 917, 924, 929, 964, 1060, 1097, 1137, 1173, 1210, 1254, 1290, 1314, 1396, 1410, 1451, 1461, 1482, 1580, 1641, 1675, 2177, 3047, 3111, 3205, 3219, 3226, 3237, 3256, 3460
Zero-point energy: 400 kJ/mol
Entropy at 298.15 K (vibrations below 60 cm^-1 counted as 60): 463.0 J/(mol K)
Rotational constants (GHz): 1.156, 0.410, 0.347

### C#C/C(O)=C\C(=O)Cc1cccs1, C10H8O2S

Harmonic vibrations (cm^-1): 20, 24, 32, 81, 122, 171, 180, 245, 264, 268, 371, 384, 398, 485, 528, 573, 582, 637, 648, 662, 668, 685, 706, 757, 765, 821, 846, 861, 871, 919, 938, 951, 1058, 1093, 1107, 1169, 1214, 1249, 1279, 1292, 1318, 1393, 1427, 1470, 1475, 1575, 1667, 1746, 2162, 3050, 3118, 3195, 3207, 3224, 3257, 3460, 3826
Zero-point energy: 398 kJ/mol
Entropy at 298.15 K (vibrations below 60 cm^-1 counted as 60): 473.0 J/(mol K)
Rotational constants (GHz): 1.406, 0.371, 0.343

### C#C/C(O)=C/C(=O)Cc1ccncc1, C11H9NO2

Harmonic vibrations (cm^-1): 16, 24, 48, 119, 126, 136, 213, 253, 315, 324, 383, 386, 426, 486, 531, 574, 632, 664, 676, 678, 693, 729, 765, 800, 816, 871, 887, 916, 923, 935, 976, 982, 1005, 1008, 1092, 1102, 1131, 1185, 1229, 1243, 1258, 1278, 1313, 1371, 1411, 1445, 1454, 1481, 1530, 1611, 1641, 1644, 1679, 2178, 3065, 3128, 3171, 3175, 3190, 3194, 3229, 3232, 3460
Zero-point energy: 457 kJ/mol
Entropy at 298.15 K (vibrations below 60 cm^-1 counted as 60): 465.6 J/(mol K)
Rotational constants (GHz): 1.234, 0.367, 0.326